## Conformers, calculated (isolated molecules, atoms numbered as in the SMILES, hydrogens last, ±0.4 kJ/mol)

### C[S@@](=O)[C@](O)(C#N)CO

conformer,shape,energy above the lowest (kJ/mol)
1,C1-S2-C4-O5 166°; S2-C4-O5-H13 92°; S2-C4-C8-O9 -75°; C4-C8-O9-H16 69°; hydrogen bond O5-H···O9 2.01 Å; hydrogen bond O9-H···O3 1.93 Å,0.0
2,C1-S2-C4-O5 -79°; S2-C4-O5-H13 -28°; S2-C4-C8-O9 49°; C4-C8-O9-H16 75°; hydrogen bond O5-H···O3 1.87 Å,4.2
3,C1-S2-C4-O5 -75°; S2-C4-O5-H13 -30°; S2-C4-C8-O9 -75°; C4-C8-O9-H16 -54°; hydrogen bond O5-H···O3 1.91 Å,8.7
4,C1-S2-C4-O5 72°; S2-C4-O5-H13 81°; S2-C4-C8-O9 -70°; C4-C8-O9-H16 173°; hydrogen bond O5-H···O9 2.10 Å,11.5
5,C1-S2-C4-O5 -163°; S2-C4-O5-H13 42°; S2-C4-C8-O9 79°; C4-C8-O9-H16 73°; hydrogen bond O5-H···O3 2.09 Å,13.0

### CC(=O)OCSCc1ccco1

conformer,shape,energy above the lowest (kJ/mol)
1,C1-C2-O4-C5 176°; C2-O4-C5-S6 -105°; O4-C5-S6-C7 76°; C5-S6-C7-C8 -87°; S6-C7-C8-C9 120°,0.0
2,C1-C2-O4-C5 -175°; C2-O4-C5-S6 82°; O4-C5-S6-C7 72°; C5-S6-C7-C8 78°; S6-C7-C8-C9 102°,2.2
3,C1-C2-O4-C5 -180°; C2-O4-C5-S6 -175°; O4-C5-S6-C7 -67°; C5-S6-C7-C8 -61°; S6-C7-C8-C9 101°,3.0
4,C1-C2-O4-C5 179°; C2-O4-C5-S6 177°; O4-C5-S6-C7 66°; C5-S6-C7-C8 58°; S6-C7-C8-C9 -103°,3.0
5,C1-C2-O4-C5 -171°; C2-O4-C5-S6 155°; O4-C5-S6-C7 -63°; C5-S6-C7-C8 -49°; S6-C7-C8-C9 -84°,4.1

### C/C(=C/C(N)=O)C1CCC1

conformer,shape,energy above the lowest (kJ/mol)
1,C2-C3-C4-N5 -170°; C3-C4-N5-H15 15°; C1-C2-C7-C8 -19°,0.0
2,C2-C3-C4-N5 42°; C3-C4-N5-H15 18°; C1-C2-C7-C8 -32°,7.7
3,C2-C3-C4-N5 -175°; C3-C4-N5-H15 -173°; C1-C2-C7-C8 101°,8.5
4,C2-C3-C4-N5 -179°; C3-C4-N5-H15 -14°; C1-C2-C7-C8 104°,8.6

### CC(=O)/C=C/c1cccc(N)c1

conformer,shape,energy above the lowest (kJ/mol)
1,C1-C2-C4-C5 0°; C4-C5-C6-C7 178°; C9-C10-N11-H21 -157°,0.0
2,C1-C2-C4-C5 0°; C4-C5-C6-C7 3°; C9-C10-N11-H21 -26°,0.8
3,C1-C2-C4-C5 -178°; C4-C5-C6-C7 7°; C9-C10-N11-H21 157°,2.1
4,C1-C2-C4-C5 178°; C4-C5-C6-C7 174°; C9-C10-N11-H21 -27°,2.5